Bond dissociation enthalpies (computed, isolated molecules, 298.15 K, some bonds left out, ±0.02 eV)

**BrC1CCCC(Cc2ccccc2)C1**

| bond | radicals formed | bond dissociation enthalpy (eV) |
| --- | --- | --- |
| C-H | BrC1CCCC(Cc2cc[c]cc2)C1 + [H] (hydrogen atom) | 4.897 |
| C-H | BrC1CCCC(Cc2c[c]ccc2)C1 + [H] (hydrogen atom) | 4.878 |
| C-H | BrC1CCCC(Cc2[c]cccc2)C1 + [H] (hydrogen atom) | 4.873 |
| C-C | [CH2]C1CCCC(Br)C1 + [c]1ccccc1 (phenyl radical) | 4.489 |
| C-H | BrC1CC[CH]C(Cc2ccccc2)C1 + [H] (hydrogen atom) | 4.320 |
| C-H | BrC1C[CH]CC(Cc2ccccc2)C1 + [H] (hydrogen atom) | 4.292 |
| C-H | Br[C]1CCCC(Cc2ccccc2)C1 + [H] (hydrogen atom) | 4.230 |
| C-H | BrC1CCC[C](Cc2ccccc2)C1 + [H] (hydrogen atom) | 4.226 |
| C-H | BrC1[CH]C(Cc2ccccc2)CCC1 + [H] (hydrogen atom) | 4.188 |
| C-H | BrC1CCCC([CH]c2ccccc2)C1 + [H] (hydrogen atom) | 3.846 |
| C-C | BrC1C[CH]CCC1 + [CH2]c1ccccc1 (benzyl radical) | 3.359 |
| C-Br | [Br] (bromine atom) + [CH]1CCCC(Cc2ccccc2)C1 | 3.136 |

**BrC1CCCC(c2ccccc2)C1**

| bond | radicals formed | bond dissociation enthalpy (eV) |
| --- | --- | --- |
| C-H | BrC1CCCC(c2cc[c]cc2)C1 + [H] (hydrogen atom) | 4.898 |
| C-H | BrC1CCCC(c2c[c]ccc2)C1 + [H] (hydrogen atom) | 4.880 |
| C-H | BrC1CCCC(c2[c]cccc2)C1 + [H] (hydrogen atom) | 4.880 |
| C-C | BrC1C[CH]CCC1 + [c]1ccccc1 (phenyl radical) | 4.416 |
| C-H | BrC1CC[CH]C(c2ccccc2)C1 + [H] (hydrogen atom) | 4.297 |
| C-H | BrC1C[CH]CC(c2ccccc2)C1 + [H] (hydrogen atom) | 4.295 |
| C-H | Br[C]1CCCC(c2ccccc2)C1 + [H] (hydrogen atom) | 4.242 |
| C-H | BrC1[CH]C(c2ccccc2)CCC1 + [H] (hydrogen atom) | 4.172 |
| C-H | BrC1CCC[C](c2ccccc2)C1 + [H] (hydrogen atom) | 3.829 |
| C-Br | [Br] (bromine atom) + [CH]1CCCC(c2ccccc2)C1 | 3.130 |

**C#CC1CCCC(C#C)C1**

| bond | radicals formed | bond dissociation enthalpy (eV) |
| --- | --- | --- |
| C-H | [C]#CC1CCCC(C#C)C1 + [H] (hydrogen atom) | 5.770 |
| C-C | [C]#C + C#CC1C[CH]CCC1 | 5.386 |
| C-H | C#CC1[CH]C(C#C)CCC1 + [H] (hydrogen atom) | 4.395 |
| C-H | C#CC1[CH]CCC(C#C)C1 + [H] (hydrogen atom) | 4.355 |
| C-H | C#CC1C[CH]CC(C#C)C1 + [H] (hydrogen atom) | 4.299 |
| C-H | C#C[C]1CCCC(C#C)C1 + [H] (hydrogen atom) | 3.782 |

**C#CC1CCCC(C(=O)N=[N+]=[N-])C1**

| bond | radicals formed | bond dissociation enthalpy (eV) |
| --- | --- | --- |
| C-H | [C]#CC1CCCC(C(=O)N=[N+]=[N-])C1 + [H] (hydrogen atom) | 5.765 |
| C-C | [C]#C + [N-]=[N+]=NC(=O)C1C[CH]CCC1 | 5.398 |
| C-H | C#CC1[CH]C(C(=O)N=[N+]=[N-])CCC1 + [H] (hydrogen atom) | 4.383 |
| C-H | C#CC1[CH]CCC(C(=O)N=[N+]=[N-])C1 + [H] (hydrogen atom) | 4.359 |
| C-H | C#CC1CC[CH]C(C(=O)N=[N+]=[N-])C1 + [H] (hydrogen atom) | 4.331 |
| C-H | C#CC1C[CH]CC(C(=O)N=[N+]=[N-])C1 + [H] (hydrogen atom) | 4.310 |
| C-H | C#CC1CCC[C](C(=O)N=[N+]=[N-])C1 + [H] (hydrogen atom) | 3.896 |
| C-C | C#CC1C[CH]CCC1 + [N-]=[N+]=N[C]=O | 3.877 |
| C-H | C#C[C]1CCCC(C(=O)N=[N+]=[N-])C1 + [H] (hydrogen atom) | 3.794 |
| C-N | C#CC1CCCC([C]=O)C1 + [N]=[N+]=[N-] | 3.409 |

**C#CC1CCCC(C(C)C)C1**

| bond | radicals formed | bond dissociation enthalpy (eV) |
| --- | --- | --- |
| C-H | [C]#CC1CCCC(C(C)C)C1 + [H] (hydrogen atom) | 5.765 |
| C-C | [C]#C + CC(C)C1C[CH]CCC1 | 5.396 |
| C-H | C#CC1CCCC(C([CH2])C)C1 + [H] (hydrogen atom) | 4.391 |
| C-H | C#CC1[CH]CCC(C(C)C)C1 + [H] (hydrogen atom) | 4.343 |
| C-H | C#CC1[CH]C(C(C)C)CCC1 + [H] (hydrogen atom) | 4.314 |
| C-H | C#CC1CC[CH]C(C(C)C)C1 + [H] (hydrogen atom) | 4.287 |
| C-H | C#CC1C[CH]CC(C(C)C)C1 + [H] (hydrogen atom) | 4.285 |
| C-H | C#CC1CCC[C](C(C)C)C1 + [H] (hydrogen atom) | 4.200 |
| C-H | C#CC1CCCC([C](C)C)C1 + [H] (hydrogen atom) | 4.177 |
| C-H | C#C[C]1CCCC(C(C)C)C1 + [H] (hydrogen atom) | 3.773 |
| C-C | C#CC1CCCC([CH]C)C1 + [CH3] (methyl radical) | 3.770 |
| C-C | C#CC1C[CH]CCC1 + C[CH]C (isopropyl radical) | 3.706 |

**C#CC1CCCC(C(N)=O)C1**

| bond | radicals formed | bond dissociation enthalpy (eV) |
| --- | --- | --- |
| C-H | [C]#CC1CCCC(C(N)=O)C1 + [H] (hydrogen atom) | 5.752 |
| C-C | [C]#C + NC(=O)C1C[CH]CCC1 | 5.398 |
| N-H | C#CC1CCCC(C([NH])=O)C1 + [H] (hydrogen atom) | 4.854 |
| C-H | C#CC1[CH]C(C(N)=O)CCC1 + [H] (hydrogen atom) | 4.393 |
| C-H | C#CC1[CH]CCC(C(N)=O)C1 + [H] (hydrogen atom) | 4.357 |
| C-H | C#CC1CC[CH]C(C(N)=O)C1 + [H] (hydrogen atom) | 4.340 |
| C-H | C#CC1C[CH]CC(C(N)=O)C1 + [H] (hydrogen atom) | 4.305 |
| C-N | C#CC1CCCC([C]=O)C1 + [NH2] (amino radical) | 4.274 |
| C-H | C#CC1CCC[C](C(N)=O)C1 + [H] (hydrogen atom) | 4.020 |
| C-H | C#C[C]1CCCC(C(N)=O)C1 + [H] (hydrogen atom) | 3.785 |
| C-C | C#CC1C[CH]CCC1 + N[C]=O | 3.746 |

**C#CC1CCCC(C=O)C1**

| bond | radicals formed | bond dissociation enthalpy (eV) |
| --- | --- | --- |
| C-H | [C]#CC1CCCC(C=O)C1 + [H] (hydrogen atom) | 5.760 |
| C-C | [C]#C + O=CC1C[CH]CCC1 | 5.394 |
| C-H | C#CC1[CH]C(C=O)CCC1 + [H] (hydrogen atom) | 4.365 |
| C-H | C#CC1[CH]CCC(C=O)C1 + [H] (hydrogen atom) | 4.356 |
| C-H | C#CC1CC[CH]C(C=O)C1 + [H] (hydrogen atom) | 4.317 |
| C-H | C#CC1C[CH]CC(C=O)C1 + [H] (hydrogen atom) | 4.306 |
| C-H | C#CC1CCCC([C]=O)C1 + [H] (hydrogen atom) | 3.872 |
| C-H | C#C[C]1CCCC(C=O)C1 + [H] (hydrogen atom) | 3.792 |
| C-H | C#CC1CCC[C](C=O)C1 + [H] (hydrogen atom) | 3.774 |
| C-C | C#CC1C[CH]CCC1 + [CH]=O (formyl radical) | 3.587 |

**C#CC1CCCC(CC)C1**

| bond | radicals formed | bond dissociation enthalpy (eV) |
| --- | --- | --- |
| C-H | [C]#CC1CCCC(CC)C1 + [H] (hydrogen atom) | 5.767 |
| C-C | [C]#C + CCC1C[CH]CCC1 | 5.399 |
| C-H | C#CC1CCCC(C[CH2])C1 + [H] (hydrogen atom) | 4.377 |
| C-H | C#CC1[CH]CCC(CC)C1 + [H] (hydrogen atom) | 4.341 |
| C-H | C#CC1[CH]C(CC)CCC1 + [H] (hydrogen atom) | 4.333 |
| C-H | C#CC1CC[CH]C(CC)C1 + [H] (hydrogen atom) | 4.308 |
| C-H | C#CC1C[CH]CC(CC)C1 + [H] (hydrogen atom) | 4.290 |
| C-H | C#CC1CCCC([CH]C)C1 + [H] (hydrogen atom) | 4.279 |
| C-H | C#CC1CCC[C](CC)C1 + [H] (hydrogen atom) | 4.221 |
| C-C | C#CC1CCCC([CH2])C1 + [CH3] (methyl radical) | 3.877 |
| C-C | C#CC1C[CH]CCC1 + [CH2]C (ethyl radical) | 3.806 |
| C-H | C#C[C]1CCCC(CC)C1 + [H] (hydrogen atom) | 3.776 |